**Interaction energies (computed, gas phase, molecules kept rigid in the shapes that they have in contact, zero with the same shapes far apart, from a machine-learned potential, ±0.4 kJ/mol)**

OCC[SiH3] and methanol, CO, H···O:

distance (Å),interaction energy (kJ/mol)
1.47,-6.3
1.67,-23.9
1.87,-27.5
2.07,-25.7
2.27,-22.1
2.57,-16.5
2.87,-12.1
3.37,-7.4
3.87,-4.7
4.87,-2.2
5.87,-1.2
7.87,-0.5

C[SiH2]OC(C)=O and hydrogen chloride, Cl, O···Cl:

distance (Å),interaction energy (kJ/mol)
2.80,-10.0
3.00,-23.1
3.20,-26.0
3.40,-24.5
3.60,-21.4
3.90,-16.4
4.20,-12.3
4.70,-7.6
5.20,-4.9
6.20,-2.2
7.20,-1.1
9.20,-0.4

CC#C/C=N/N and ethanol, CCO, N···H:

distance (Å),interaction energy (kJ/mol)
1.64,-12.8
1.84,-25.2
2.04,-27.9
2.24,-26.5
2.44,-23.5
2.74,-18.6
3.04,-14.4
3.54,-9.5
4.04,-6.4
5.04,-3.2
6.04,-1.7
8.04,-0.7